**Geometry (computed, isolated molecules, Å, at the energy minimum)**

C[C@H](Cl)CCc1ccccc1, C10H13Cl:

24
C[C@H](Cl)CCc1ccccc1
C 0.67 -1.84 -0.40
H -3.15 -2.05 0.06
H 1.09 2.75 -1.67
H 0.41 -3.31 -1.95
H 1.74 -1.79 -0.53
H -0.31 3.70 -1.16
H -2.05 -3.44 -1.66
H 1.78 -0.58 1.73
C 0.54 3.13 -0.80
C 0.05 -1.05 0.57
H 1.86 0.85 -0.28
Cl -0.89 2.59 1.43
H -1.82 -0.52 1.47
C -1.33 -1.14 0.72
C -1.46 -2.78 -1.04
C 1.27 1.16 0.59
C -0.08 -2.70 -1.20
H 0.31 0.22 2.27
C -2.08 -1.99 -0.07
H -0.58 1.32 -0.50
H 1.19 3.79 -0.24
C 0.10 1.96 0.05
C 0.87 -0.09 1.39
H 1.89 1.81 1.20

Rotational constants (GHz): 1.744, 0.538, 0.497

Cc1ccc(OCCl)cc1, C8H9ClO:

19
Cc1ccc(OCCl)cc1
H -0.74 -2.17 -0.57
H -1.96 -2.05 2.38
C -0.96 0.60 1.34
C -0.52 -1.18 -0.19
C 2.42 1.26 -1.95
C 0.78 0.82 -0.30
H -1.52 1.02 2.16
O 1.76 1.65 -0.80
C 0.05 1.35 0.76
H 1.74 0.83 -2.69
H 1.08 -0.89 -1.58
H -3.17 -0.87 1.87
C -2.35 -1.50 1.52
C 0.50 -0.45 -0.78
H 0.29 2.34 1.12
Cl 3.68 0.02 -1.64
C -1.27 -0.68 0.87
H 2.93 2.13 -2.33
H -2.76 -2.23 0.82

Rotational constants (GHz): 3.000, 0.568, 0.503

CO/C(CS)=N/Cc1ccc(OC)cc1, C11H15NO2S:

30
CO/C(CS)=N/Cc1ccc(OC)cc1
H -1.26 -0.39 -4.93
C 1.98 1.11 1.35
H -1.53 -2.57 -1.09
H -1.54 -1.23 1.00
C -0.57 -1.19 -4.65
H 0.23 0.20 4.88
H 2.86 1.51 1.85
C 0.85 -0.56 4.40
H -0.50 2.38 1.10
H 1.55 1.89 0.73
C -1.28 -0.77 0.05
C -0.59 0.41 -2.37
O 1.66 0.03 3.39
C 1.01 0.63 2.39
H 1.46 -0.45 -0.35
C -0.94 0.59 0.03
N -0.26 0.73 2.41
H -0.64 -2.00 -5.37
H 0.20 -1.32 3.97
O -0.94 -1.76 -3.40
H -1.96 1.58 1.63
C -0.92 -0.93 -2.32
C -1.27 -1.52 -1.10
C -0.93 1.40 1.30
H -0.31 0.89 -3.29
C -0.60 1.16 -1.19
H -0.33 2.21 -1.23
H 1.53 -1.00 5.11
S 2.60 -0.24 0.31
H 0.45 -0.81 -4.62

Rotational constants (GHz): 1.027, 0.292, 0.270

CO/C(CS)=N\Cc1ccc(OC)cc1, C11H15NO2S:

30
CO/C(CS)=N\Cc1ccc(OC)cc1
C 1.09 -1.35 1.65
H -1.60 -0.08 0.07
C -2.88 -2.71 3.93
H -1.18 2.14 -2.83
H 1.02 -2.58 3.42
C 0.72 1.49 -2.21
C -1.68 -1.32 1.83
H -3.11 -3.31 4.80
H -3.35 -3.15 3.05
C -0.14 2.40 -3.03
C 1.09 0.06 -0.42
N 0.21 0.89 -1.22
S 0.14 4.15 -2.61
C 0.46 -2.04 2.67
C 0.36 -0.64 0.69
C 2.55 1.92 -3.71
H 3.61 1.70 -3.70
C -0.94 -2.02 2.77
O 2.04 1.35 -2.51
H -2.76 -1.28 1.88
H 0.05 2.33 -4.10
H 2.17 -1.37 1.59
H 1.90 0.67 -0.00
H -0.12 4.00 -1.30
H 2.41 3.00 -3.73
H 2.10 1.46 -4.59
H 1.59 -0.68 -1.06
C -1.02 -0.63 0.80
O -1.47 -2.72 3.81
H -3.25 -1.69 4.07

Rotational constants (GHz): 1.371, 0.181, 0.166

O=C(Oc1nnns1)c1ccc2ccccc2c1, C12H7N3O2S:

25
O=C(Oc1nnns1)c1ccc2ccccc2c1
H -2.55 -1.36 -1.08
C 1.14 1.59 0.01
H -1.51 3.25 -2.58
H 2.04 2.07 0.39
N 2.63 -4.10 3.76
C -3.16 0.29 -2.29
C -0.29 -0.37 -0.02
C 1.77 -0.37 1.38
C -2.33 -0.36 -1.41
C -1.74 2.25 -2.25
C -2.86 1.60 -2.71
N 3.63 -3.37 4.09
C -0.86 1.60 -1.35
H -3.52 2.11 -3.40
C 0.84 0.27 0.44
S 3.58 -1.87 3.34
O 1.37 -1.64 1.71
H -4.05 -0.20 -2.66
N 1.75 -3.55 2.89
C 0.31 2.24 -0.86
H 0.54 3.24 -1.19
O 2.77 0.12 1.83
H -0.51 -1.37 0.30
C -1.16 0.28 -0.92
C 2.13 -2.34 2.57

Rotational constants (GHz): 1.301, 0.167, 0.148

C=C/C=C/C(=O)CF, C6H7FO:

15
C=C/C=C/C(=O)CF
C -0.17 0.07 -0.43
H 2.43 -0.65 -0.36
O -2.15 0.56 0.79
F -1.65 0.59 -2.69
H -3.24 0.06 -1.57
C 2.68 -0.83 1.72
H 2.23 -0.76 2.70
C 0.57 -0.19 0.66
H 3.72 -1.12 1.66
H 0.10 -0.11 1.63
H 0.25 0.00 -1.42
C -2.39 0.74 -1.53
H -2.76 1.77 -1.48
C 1.97 -0.58 0.61
C -1.58 0.45 -0.28

Rotational constants (GHz): 4.633, 0.920, 0.772